Calculated conformers (isolated molecules, atoms numbered as in the SMILES, hydrogens last, from a machine-learned potential, ±0.004 eV):

CC(=O)C[C@H]1C=CCC[C@H]1B(O)O:

conformer,shape,energy above the lowest (eV)
1,C1-C2-C4-C5 -86°; C2-C4-C5-C6 173°; C9-C10-B11-O12 -165°; C10-B11-O12-H27 1°; C10-B11-O13-H28 -177°; hydrogen bond O12-H···O3 1.81 Å,0.000
2,C1-C2-C4-C5 176°; C2-C4-C5-C6 131°; C9-C10-B11-O12 162°; C10-B11-O12-H27 -7°; C10-B11-O13-H28 2°; hydrogen bond O12-H···O3 2.03 Å,0.204
3,C1-C2-C4-C5 -65°; C2-C4-C5-C6 158°; C9-C10-B11-O12 -177°; C10-B11-O12-H27 -175°; C10-B11-O13-H28 175°,0.274
4,C1-C2-C4-C5 -114°; C2-C4-C5-C6 55°; C9-C10-B11-O12 5°; C10-B11-O12-H27 -179°; C10-B11-O13-H28 -179°,0.312
5,C1-C2-C4-C5 84°; C2-C4-C5-C6 68°; C9-C10-B11-O12 167°; C10-B11-O12-H27 177°; C10-B11-O13-H28 -177°,0.335

CC(=O)C[C@H]1C=CCC[C@@H]1B(O)O:

conformer,shape,energy above the lowest (eV)
1,C1-C2-C4-C5 174°; C2-C4-C5-C6 140°; C9-C10-B11-O12 -111°; C10-B11-O12-H27 -10°; C10-B11-O13-H28 -177°; hydrogen bond O12-H···O3 1.88 Å,0.000
2,C1-C2-C4-C5 177°; C2-C4-C5-C6 134°; C9-C10-B11-O12 -108°; C10-B11-O12-H27 -8°; C10-B11-O13-H28 2°; hydrogen bond O12-H···O3 1.93 Å,0.125
3,C1-C2-C4-C5 83°; C2-C4-C5-C6 70°; C9-C10-B11-O12 -102°; C10-B11-O12-H27 177°; C10-B11-O13-H28 -177°,0.211
4,C1-C2-C4-C5 -115°; C2-C4-C5-C6 56°; C9-C10-B11-O12 -156°; C10-B11-O12-H27 -178°; C10-B11-O13-H28 176°,0.237
5,C1-C2-C4-C5 -105°; C2-C4-C5-C6 -64°; C9-C10-B11-O12 -81°; C10-B11-O12-H27 177°; C10-B11-O13-H28 -176°,0.267